Conformers, calculated (isolated molecules, atoms numbered as in the SMILES, hydrogens last, from a machine-learned potential, ±0.4 kJ/mol)

**CC(=O)COC(=O)CC(N)=O**

conformer	shape	relative energy (kJ/mol)
1	C1-C2-C4-O5 172°; C2-C4-O5-C6 -74°; C4-O5-C6-O7 -4°; O5-C6-C8-C9 -83°; C6-C8-C9-N10 12°; hydrogen bond N10-H···O3 2.00 Å	0.0
2	C1-C2-C4-O5 177°; C2-C4-O5-C6 -71°; C4-O5-C6-O7 -9°; O5-C6-C8-C9 155°; C6-C8-C9-N10 28°; hydrogen bond N10-H···O7 1.99 Å	4.9
3	C1-C2-C4-O5 -177°; C2-C4-O5-C6 72°; C4-O5-C6-O7 5°; O5-C6-C8-C9 166°; C6-C8-C9-N10 15°; hydrogen bond N10-H···O7 1.97 Å	6.7

**CC(=O)COC(=O)CNC(C)=O**

conformer	shape	relative energy (kJ/mol)
1	C1-C2-C4-O5 -14°; C2-C4-O5-C6 -76°; C4-O5-C6-O7 0°; O5-C6-C8-N9 -160°; C6-C8-N9-C10 64°	0.0
2	C1-C2-C4-O5 176°; C2-C4-O5-C6 -72°; C4-O5-C6-O7 -8°; O5-C6-C8-N9 177°; C6-C8-N9-C10 -171°	0.2
3	C1-C2-C4-O5 -15°; C2-C4-O5-C6 -76°; C4-O5-C6-O7 0°; O5-C6-C8-N9 -159°; C6-C8-N9-C10 65°	0.5
4	C1-C2-C4-O5 -5°; C2-C4-O5-C6 -79°; C4-O5-C6-O7 3°; O5-C6-C8-N9 -178°; C6-C8-N9-C10 179°	3.6
5	C1-C2-C4-O5 24°; C2-C4-O5-C6 -89°; C4-O5-C6-O7 -1°; O5-C6-C8-N9 -9°; C6-C8-N9-C10 -69°	5.1

**CC(=O)COC(=O)COC(C)=O**

conformer	shape	relative energy (kJ/mol)
1	C1-C2-C4-O5 -11°; C2-C4-O5-C6 -77°; C4-O5-C6-O7 0°; O5-C6-C8-O9 -168°; C6-C8-O9-C10 68°	0.0
2	C1-C2-C4-O5 -173°; C2-C4-O5-C6 71°; C4-O5-C6-O7 7°; O5-C6-C8-O9 -171°; C6-C8-O9-C10 72°	1.2
3	C1-C2-C4-O5 -171°; C2-C4-O5-C6 72°; C4-O5-C6-O7 3°; O5-C6-C8-O9 -17°; C6-C8-O9-C10 -68°	5.2
4	C1-C2-C4-O5 173°; C2-C4-O5-C6 -74°; C4-O5-C6-O7 -7°; O5-C6-C8-O9 169°; C6-C8-O9-C10 81°	6.8
5	C1-C2-C4-O5 -22°; C2-C4-O5-C6 162°; C4-O5-C6-O7 1°; O5-C6-C8-O9 171°; C6-C8-O9-C10 -71°	7.5

**CC(=O)COC(=O)Cc1ccc([N+](=O)[O-])cc1**

conformer	shape	relative energy (kJ/mol)
1	C1-C2-C4-O5 172°; C2-C4-O5-C6 -69°; C4-O5-C6-O7 -9°; O5-C6-C8-C9 173°; C6-C8-C9-C10 65°	0.0
2	C1-C2-C4-O5 174°; C2-C4-O5-C6 -71°; C4-O5-C6-O7 -6°; O5-C6-C8-C9 -45°; C6-C8-C9-C10 -48°	0.2
3	C1-C2-C4-O5 -174°; C2-C4-O5-C6 70°; C4-O5-C6-O7 9°; O5-C6-C8-C9 81°; C6-C8-C9-C10 -101°	0.3
4	C1-C2-C4-O5 176°; C2-C4-O5-C6 -72°; C4-O5-C6-O7 -7°; O5-C6-C8-C9 -38°; C6-C8-C9-C10 -54°	0.4
5	C1-C2-C4-O5 175°; C2-C4-O5-C6 -71°; C4-O5-C6-O7 -8°; O5-C6-C8-C9 -158°; C6-C8-C9-C10 -112°	0.9

**CC(=O)COC(=O)Cc1cccs1**

conformer	shape	relative energy (kJ/mol)
1	C1-C2-C4-O5 0°; C2-C4-O5-C6 -82°; C4-O5-C6-O7 -2°; O5-C6-C8-C9 -80°; C6-C8-C9-C10 -79°	0.0
2	C1-C2-C4-O5 -171°; C2-C4-O5-C6 72°; C4-O5-C6-O7 4°; O5-C6-C8-C9 -76°; C6-C8-C9-C10 -96°	3.4
3	C1-C2-C4-O5 175°; C2-C4-O5-C6 -73°; C4-O5-C6-O7 -5°; O5-C6-C8-C9 70°; C6-C8-C9-C10 -99°	3.9
4	C1-C2-C4-O5 -172°; C2-C4-O5-C6 72°; C4-O5-C6-O7 6°; O5-C6-C8-C9 -52°; C6-C8-C9-C10 107°	4.0
5	C1-C2-C4-O5 -171°; C2-C4-O5-C6 70°; C4-O5-C6-O7 8°; O5-C6-C8-C9 -162°; C6-C8-C9-C10 -67°	4.5

**CC(=O)NCC(=O)OCC(C)C**

conformer	shape	relative energy (kJ/mol)
1	C1-C2-N4-C5 180°; C2-N4-C5-C6 180°; N4-C5-C6-O7 0°; C5-C6-O8-C9 180°; C6-O8-C9-C10 178°	0.0
2	C1-C2-N4-C5 179°; C2-N4-C5-C6 179°; N4-C5-C6-O7 0°; C5-C6-O8-C9 179°; C6-O8-C9-C10 -84°	0.1
3	C1-C2-N4-C5 176°; C2-N4-C5-C6 -167°; N4-C5-C6-O7 1°; C5-C6-O8-C9 -180°; C6-O8-C9-C10 -180°	1.3
4	C1-C2-N4-C5 179°; C2-N4-C5-C6 -179°; N4-C5-C6-O7 0°; C5-C6-O8-C9 180°; C6-O8-C9-C10 -105°	2.7
5	C1-C2-N4-C5 169°; C2-N4-C5-C6 -68°; N4-C5-C6-O7 -20°; C5-C6-O8-C9 -178°; C6-O8-C9-C10 104°	3.4